## Computed effects of one substituent (gas phase, 298.15 K, ±2 kJ/mol)

### Bond dissociation enthalpy

substituent    molecule     product               bond dissociation enthalpy (kJ/mol)
isopropenyl    C=C(C)CCC=O  C=C(C)C[CH]C=O + [H]  379
methoxymethyl  COCCCC=O     COCC[CH]C=O + [H]     381
ethynyl        C#CCCC=O     C#CC[CH]C=O + [H]     385
formyl         O=CCCC=O     O=C[CH]CC=O + [H]     385
cyano          N#CCCC=O     N#CC[CH]C=O + [H]     389

### Proton affinity

substituent      molecule              product                   proton affinity (kJ/mol)
cyano            CCCOC(=O)NCC#N        CCCOC(=[OH+])NCC#N        833
acetyl           CCCOC(=O)NCC(C)=O     CCCOC(=[OH+])NCC(C)=O     877
phenyl           CCCOC(=O)NCc1ccccc1   CCCOC(=[OH+])NCc1ccccc1   900
methoxycarbonyl  CCCOC(=O)NCC(=O)OC    CCCOC(=[OH+])NCC(=O)OC    905
benzyl           CCCOC(=O)NCCc1ccccc1  CCCOC(=[OH+])NCCc1ccccc1  908

substituent      molecule                    product                         proton affinity (kJ/mol)
acetyl           COC(=O)c1ccc(C(C)=O)nn1     COC(=O)c1ccc(C(C)=O)[nH+]n1     904
methoxycarbonyl  COC(=O)c1ccc(C(=O)OC)nn1    COC(=O)c1ccc(C(=O)OC)[nH+]n1    922
methylthio       COC(=O)c1ccc(SC)nn1         COC(=O)c1ccc(SC)[nH+]n1         924
tert-butyl       COC(=O)c1ccc(C(C)(C)C)nn1   COC(=O)c1ccc(C(C)(C)C)[nH+]n1   946
benzyl           COC(=O)c1ccc(Cc2ccccc2)nn1  COC(=O)c1ccc(Cc2ccccc2)[nH+]n1  952